**Enthalpies of homolysis, computed (isolated molecules, 298.15 K, some bonds left out, machine-learned potential, ±2 kJ/mol)**

CC(CN)c1ccc(F)cc1

| bond | radicals formed | enthalpy of homolysis (kJ/mol) |
| --- | --- | --- |
| C-F | CC(CN)c1cc[c]cc1 + [F] | 529.7 |
| C-H | CC(CN)c1c[c]c(F)cc1 + [H] | 481.2 |
| C-H | CC(CN)c1[c]cc(F)cc1 + [H] | 470.6 |
| C-C | C[CH]CN + Fc1cc[c]cc1 | 431.4 |
| C-H | [CH2]C(CN)c1ccc(F)cc1 + [H] | 424.1 |
| N-H | CC(C[NH])c1ccc(F)cc1 + [H] | 419.4 |
| C-H | CC([CH]N)c1ccc(F)cc1 + [H] | 389.4 |
| C-H | C[C](CN)c1ccc(F)cc1 + [H] | 370.7 |
| C-N | [CH2]C(C)c1ccc(F)cc1 + [NH2] | 362.2 |
| C-C | [CH3] + NC[CH]c1ccc(F)cc1 | 329.1 |
| C-C | C[CH]c1ccc(F)cc1 + [CH2]N | 293.5 |

CC(CN)c1ccc(N)cc1

| bond | radicals formed | enthalpy of homolysis (kJ/mol) |
| --- | --- | --- |
| C-H | CC(CN)c1c[c]c(N)cc1 + [H] | 472.4 |
| C-H | CC(CN)c1[c]cc(N)cc1 + [H] | 467.6 |
| C-N | CC(CN)c1cc[c]cc1 + [NH2] | 434.9 |
| C-C | C[CH]CN + Nc1cc[c]cc1 | 431.2 |
| C-H | [CH2]C(CN)c1ccc(N)cc1 + [H] | 423.8 |
| N-H | CC(C[NH])c1ccc(N)cc1 + [H] | 419.3 |
| C-H | CC([CH]N)c1ccc(N)cc1 + [H] | 383.4 |
| N-H | CC(CN)c1ccc([NH])cc1 + [H] | 377.0 |
| C-H | C[C](CN)c1ccc(N)cc1 + [H] | 367.4 |
| C-N | [CH2]C(C)c1ccc(N)cc1 + [NH2] | 362.7 |
| C-C | [CH3] + NC[CH]c1ccc(N)cc1 | 324.4 |
| C-C | C[CH]c1ccc(N)cc1 + [CH2]N | 290.6 |

CC(CN)c1ccco1

| bond | radicals formed | enthalpy of homolysis (kJ/mol) |
| --- | --- | --- |
| C-H | CC(CN)c1[c]cco1 + [H] | 501.7 |
| C-H | CC(CN)c1c[c]co1 + [H] | 500.8 |
| C-H | CC(CN)c1cc[c]o1 + [H] | 500.2 |
| C-C | C[CH]CN + [c]1ccco1 | 468.4 |
| C-H | [CH2]C(CN)c1ccco1 + [H] | 428.3 |
| N-H | CC(C[NH])c1ccco1 + [H] | 418.8 |
| C-H | CC([CH]N)c1ccco1 + [H] | 387.1 |
| C-N | [CH2]C(C)c1ccco1 + [NH2] | 366.3 |
| C-H | C[C](CN)c1ccco1 + [H] | 353.6 |
| C-C | [CH3] + NC[CH]c1ccco1 | 316.2 |
| C-C | C[CH]c1ccco1 + [CH2]N | 282.2 |

CC(CN)c1cccs1

| bond | radicals formed | enthalpy of homolysis (kJ/mol) |
| --- | --- | --- |
| C-H | CC(CN)c1cc[c]s1 + [H] | 491.4 |
| C-H | CC(CN)c1[c]ccs1 + [H] | 483.0 |
| C-H | CC(CN)c1c[c]cs1 + [H] | 482.2 |
| C-C | C[CH]CN + [c]1cccs1 | 453.0 |
| C-H | [CH2]C(CN)c1cccs1 + [H] | 425.9 |
| N-H | CC(C[NH])c1cccs1 + [H] | 419.9 |
| C-H | CC([CH]N)c1cccs1 + [H] | 387.2 |
| C-N | [CH2]C(C)c1cccs1 + [NH2] | 364.9 |
| C-H | C[C](CN)c1cccs1 + [H] | 355.2 |
| C-C | [CH3] + NC[CH]c1cccs1 | 316.8 |
| C-C | C[CH]c1cccs1 + [CH2]N | 283.0 |

CC([SiH3])CN

| bond | radicals formed | enthalpy of homolysis (kJ/mol) |
| --- | --- | --- |
| N-H | CC([SiH3])C[NH] + [H] | 418.3 |
| C-H | [CH2]C([SiH3])CN + [H] | 416.0 |
| C-H | C[C]([SiH3])CN + [H] | 391.7 |
| Si-H | CC([SiH2])CN + [H] | 388.3 |
| C-H | CC([SiH3])[CH]N + [H] | 381.1 |
| C-C | [CH3] + NC[CH][SiH3] | 353.4 |
| C-N | [CH2]C(C)[SiH3] + [NH2] | 349.8 |
| C-Si | C[CH]CN + [SiH3] | 348.0 |
| C-C | C[CH][SiH3] + [CH2]N | 325.6 |

CCC(CN)CC(N)=O

| bond | radicals formed | enthalpy of homolysis (kJ/mol) |
| --- | --- | --- |
| N-H | CCC(CN)CC([NH])=O + [H] | 474.2 |
| N-H | CCC(C[NH])CC(N)=O + [H] | 418.0 |
| C-N | CCC(CN)C[C]=O + [NH2] | 416.5 |
| C-H | C[CH]C(CN)CC(N)=O + [H] | 410.1 |
| C-H | CCC([CH]C(N)=O)CN + [H] | 402.1 |
| C-H | CC[C](CN)CC(N)=O + [H] | 402.1 |
| C-H | CCC([CH]N)CC(N)=O + [H] | 387.7 |
| C-C | [CH2]C(CC)CN + N[C]=O | 372.1 |
| C-C | [CH3] + [CH2]C(CN)CC(N)=O | 370.3 |
| C-N | [CH2]C(CC)CC(N)=O + [NH2] | 364.0 |
| C-C | CC[CH]CN + [CH2]C(N)=O | 363.2 |
| C-C | [CH2]C + NC[CH]CC(N)=O | 360.7 |
| C-C | CC[CH]CC(N)=O + [CH2]N | 348.0 |